## Deprotonation enthalpies, calculated (gas phase, 298.15 K, from a machine-learned potential, ±0.02 eV)

### CN(C[N+](=O)[O-])C(=O)CC(N)=O

ion formed                         atom  deprotonation enthalpy (eV)
CN(C[N+](=O)[O-])C(=O)[CH-]C(N)=O  C     14.616
CN([CH-][N+](=O)[O-])C(=O)CC(N)=O  C     14.670
CN(C[N+](=O)[O-])C(=O)CC([NH-])=O  N     14.956

### CN(C[N+](=O)[O-])C(=O)CC=O

ion formed                      atom  deprotonation enthalpy (eV)
CN(C[N+](=O)[O-])C(=O)[CH-]C=O  C     14.404
CN([CH-][N+](=O)[O-])C(=O)CC=O  C     14.642

### CN(C[N+](=O)[O-])C(=O)CCN

ion formed                     atom  deprotonation enthalpy (eV)
CN([CH-][N+](=O)[O-])C(=O)CCN  C     15.008
CN(C[N+](=O)[O-])C(=O)[CH-]CN  C     15.524
CN(C[N+](=O)[O-])C(=O)CC[NH-]  N     16.546